## Tautomers (calculated, gas phase, 298.15 K, ±0.3 kcal/mol)

tautomer A	tautomer B	ΔH (A to B) (kcal/mol)	ΔG (A to B) (kcal/mol)
CC(C)(C)CC(CCO)=NO	CC(C)(C)CC(CCO)N=O	19.8	18.4
CC(C)C(CO)=NO	CC(C)C(CO)N=O	16.8	16.4
CC(C)CC(CF)=NO	CC(C)CC(CF)N=O	16.7	16.4
CC(C)=NO	CC(C)N=O	17.7	17.6
CC(CC#N)=NO	CC(CC#N)N=O	17.0	16.9
CC(=CC(=O)O)NO	CC(CC(=O)O)N=O	10.6	9.8
CC(C=C(O)O)=NO	CC(CC(=O)O)N=O	4.4	3.7
CC(CC(=O)O)=NO	CC(CC(=O)O)N=O	17.0	17.2
CC(C=C(O)O)N=O	CC(CC(=O)O)N=O	-21.5	-22.4
CC(CCO)=NO	CC(CCO)N=O	19.3	19.3
CC(CCl)=NO	CC(CCl)N=O	17.6	17.6
CC(CF)=NO	CC(CF)N=O	17.0	17.0
CC(CO)=NO	CC(CO)N=O	17.8	18.3
CC(C[SiH3])=NO	CC(C[SiH3])N=O	19.7	19.0
CC(F)=NO	CC(F)N=O	18.2	18.1